Calculated reaction enthalpies from bond strengths (isolated molecules, 298.15 K, bond dissociation enthalpies in kJ/mol, ±2 kJ/mol)

C=C(C)CC(=O)OC(C)Cc1ccccc1 + CCl -> C=C(C)CC(=O)OC + CC(Cl)Cc1ccccc1
Broken: O-C in C=C(C)CC(=O)OC(C)Cc1ccccc1 389, C-Cl in CCl 350
Formed: O-C in C=C(C)CC(=O)OC 366, C-Cl in CC(Cl)Cc1ccccc1 359
ΔH = 739 - 725 = 14 kJ/mol

O=Cc1cccc(OC[N+](=O)[O-])c1 + Cl -> O=Cc1cccc(OC(Cl)[N+](=O)[O-])c1 + [H][H]
Broken: C-H in O=Cc1cccc(OC[N+](=O)[O-])c1 402, Cl-H in Cl 431
Formed: C-Cl in O=Cc1cccc(OC(Cl)[N+](=O)[O-])c1 310, H-H in [H][H] 435
ΔH = 833 - 745 = 88 kJ/mol

C=CC(=O)OCN(C)C + Br -> CN(C)CBr + C=CC(=O)O
Broken: C-O in C=CC(=O)OCN(C)C 360, Br-H in Br 365
Formed: C-Br in CN(C)CBr 290, O-H in C=CC(=O)O 460
ΔH = 725 - 750 = -25 kJ/mol